**Torsional profiles (computed, isolated molecules, the rest relaxed at each angle, atoms numbered as in the SMILES, hydrogens last, from a machine-learned potential, ±0.004 eV)**

O=C1NC(=O)[C@@H](OC(F)(F)F)N1

C4-C6-O7-C8 angle (degrees): torsional energy (eV)
- 0: 0.211
- 30: 0.146
- 60: 0.082
- 90: 0.104
- 120: 0.163
- 150: 0.111
- 180: 0.038
- 210: 0.000
- 240: 0.033
- 270: 0.078
- 300: 0.120
- 330: 0.195

Cc1ccc([C@@H](C)N=O)cc1

C5-C6-N8-O9 angle (degrees): torsional energy (eV)
- 0: 0.054
- 30: 0.081
- 60: 0.077
- 90: 0.028
- 120: 0.000
- 150: 0.017
- 180: 0.066
- 210: 0.054
- 240: 0.015
- 270: 0.037
- 300: 0.067
- 330: 0.059

CC[C@@H](Br)C=O

C1-C2-C3-Br4 angle (degrees): torsional energy (eV)
- 0: 0.230
- 30: 0.117
- 60: 0.001
- 90: 0.069
- 120: 0.157
- 150: 0.061
- 180: 0.000
- 210: 0.114
- 240: 0.222
- 270: 0.111
- 300: 0.041
- 330: 0.144

O=[N+]([O-])Cc1ccc(Cl)cc1

N2-C4-C5-C6 angle (degrees): torsional energy (eV)
- 0: 0.079
- 30: 0.060
- 60: 0.018
- 90: 0.000
- 120: 0.018
- 150: 0.058
- 180: 0.079
- 210: 0.058
- 240: 0.018
- 270: 0.000
- 300: 0.018
- 330: 0.060